# Conformers, computed (gas phase, atoms numbered as in the SMILES, hydrogens last, ±0.004 eV)

## CP(C)[C@@H]1N[C@@H](C(=O)O)[C@H]2SC[C@H]2[C@H]1C(=O)NC1CCCC1

| conformer | shape | relative energy (eV) |
| --- | --- | --- |
| 1 | C1-P2-C4-N5 42°; N5-C6-C7-O8 -174°; C6-C7-O9-H32 177°; C13-C14-C15-O16 71°; C14-C15-N17-C18 -177° | 0.000 |
| 2 | C1-P2-C4-N5 -170°; N5-C6-C7-O8 154°; C6-C7-O9-H32 -179°; C13-C14-C15-O16 90°; C14-C15-N17-C18 175° | 0.002 |
| 3 | C1-P2-C4-N5 40°; N5-C6-C7-O8 -21°; C6-C7-O9-H32 179°; C13-C14-C15-O16 69°; C14-C15-N17-C18 -179° | 0.010 |
| 4 | C1-P2-C4-N5 -172°; N5-C6-C7-O8 -20°; C6-C7-O9-H32 179°; C13-C14-C15-O16 -99°; C14-C15-N17-C18 -172° | 0.011 |
| 5 | C1-P2-C4-N5 -63°; N5-C6-C7-O8 155°; C6-C7-O9-H32 -179°; C13-C14-C15-O16 10°; C14-C15-N17-C18 -173° | 0.034 |

## CP(C)[C@@H]1N[C@H](C(=O)O)[C@@H]2SC[C@@H]2[C@@H]1C(=O)NC1CCCC1

| conformer | shape | relative energy (eV) |
| --- | --- | --- |
| 1 | C1-P2-C4-N5 176°; N5-C6-C7-O8 19°; C6-C7-O9-H32 -178°; C13-C14-C15-O16 100°; C14-C15-N17-C18 -179°; hydrogen bond N17-H···N5 2.12 Å | 0.000 |
| 2 | C1-P2-C4-N5 -154°; N5-C6-C7-O8 -9°; C6-C7-O9-H32 178°; C13-C14-C15-O16 125°; C14-C15-N17-C18 -176° | 0.130 |
| 3 | C1-P2-C4-N5 -152°; N5-C6-C7-O8 -153°; C6-C7-O9-H32 179°; C13-C14-C15-O16 132°; C14-C15-N17-C18 180° | 0.138 |
| 4 | C1-P2-C4-N5 -56°; N5-C6-C7-O8 -154°; C6-C7-O9-H32 179°; C13-C14-C15-O16 131°; C14-C15-N17-C18 -174° | 0.139 |
| 5 | C1-P2-C4-N5 -152°; N5-C6-C7-O8 -9°; C6-C7-O9-H32 177°; C13-C14-C15-O16 130°; C14-C15-N17-C18 -174° | 0.155 |

## CP(C)[C@@H]1N[C@@H]([C@@H](N)/C=N/O)C[C@@H]1/C=C/c1cnsc1

| conformer | shape | relative energy (eV) |
| --- | --- | --- |
| 1 | C1-P2-C4-N5 -78°; N5-C6-C7-N8 55°; C6-C7-N8-H31 -77°; C6-C7-C9-N10 -132°; C9-N10-O11-H34 -179° | 0.000 |
| 2 | C1-P2-C4-N5 -75°; N5-C6-C7-N8 175°; C6-C7-N8-H31 -174°; C6-C7-C9-N10 -121°; C9-N10-O11-H34 -180° | 0.038 |
| 3 | C1-P2-C4-N5 -59°; N5-C6-C7-N8 -55°; C6-C7-N8-H31 -176°; C6-C7-C9-N10 114°; C9-N10-O11-H34 -178° | 0.041 |
| 4 | C1-P2-C4-N5 -175°; N5-C6-C7-N8 -61°; C6-C7-N8-H31 -58°; C6-C7-C9-N10 112°; C9-N10-O11-H34 -179° | 0.043 |
| 5 | C1-P2-C4-N5 -159°; N5-C6-C7-N8 -179°; C6-C7-N8-H31 -67°; C6-C7-C9-N10 91°; C9-N10-O11-H34 -177° | 0.137 |